One bond to hydrogen stretched or pressed, computed positions (Å) and forces (eV/Å, ±0.009). Atoms in the order of the SMILES, hydrogens last

molecule                              bond     relaxed length (Å)  length (Å)  force on H, away from its neighbour (eV/Å)  energy above the relaxed shape (eV)
C=C/C=C(\C(=O)S(C)(=O)=O)c1ccc(N)cc1  C2–H20   1.080               1.404       -4.847                                      1.058
COc1ccc(/C=C/C=C\C(C)C)cc1            C10–H24  1.086               1.194       -2.680                                      0.161

**C=C/C=C(\C(=O)S(C)(=O)=O)c1ccc(N)cc1**

atom  x (Å)   y (Å)   z (Å)   Fx (eV/Å)  Fy (eV/Å)  Fz (eV/Å)
C1    -1.176  -2.519  -3.685  -0.321     0.218      -0.035
C2    -1.389  -1.604  -2.728  -3.316     2.383      -0.308
C3    -0.484  -1.463  -1.608  -0.283     0.248      0.024
C4    -0.563  -0.589  -0.575  -0.010     0.022      0.037
C5    -1.693  0.364   -0.515  0.027      -0.032     0.017
O6    -2.837  0.164   -0.834  -0.041     0.064      0.113
S7    -1.281  2.099   0.010   0.014      0.022      0.003
C8    -2.590  2.992   -0.769  0.019      0.013      -0.001
O9    -1.452  2.207   1.431   0.005      -0.001     -0.017
O10   -0.041  2.469   -0.608  -0.008     -0.005     0.006
C11   0.489   -0.499  0.453   0.000      -0.011     -0.036
C12   1.842   -0.556  0.105   0.003      0.003      0.057
C13   2.830   -0.508  1.073   -0.026     0.006      -0.021
C14   2.493   -0.390  2.425   0.005      -0.004     -0.036
N15   3.484   -0.387  3.403   0.007      0.016      0.052
C16   1.145   -0.329  2.778   -0.021     0.001      -0.027
C17   0.160   -0.379  1.804   -0.015     -0.003     0.042
H18   -1.851  -2.625  -4.520  0.033      -0.006     -0.015
H19   -0.322  -3.183  -3.643  0.025      -0.009     0.065
H20   -2.517  -0.770  -2.794  3.891      -2.885     0.184
H21   0.378   -2.124  -1.615  -0.006     -0.006     -0.060
H22   -3.542  2.658   -0.375  -0.016     -0.007     0.005
H23   -2.400  4.032   -0.509  -0.003     -0.006     0.001
H24   -2.530  2.849   -1.844  -0.004     0.001      -0.003
H25   2.121   -0.605  -0.938  0.006      -0.005     -0.025
H26   3.872   -0.542  0.783   0.010      -0.002     0.002
H27   3.217   0.057   4.266   0.011      -0.015     -0.026
H28   4.384   -0.070  3.087   0.000      0.000      -0.003
H29   0.868   -0.238  3.820   -0.007     0.000      0.018
H30   -0.878  -0.323  2.106   0.020      0.000      -0.013

**COc1ccc(/C=C/C=C\C(C)C)cc1**

atom  x (Å)   y (Å)   z (Å)   Fx (eV/Å)  Fy (eV/Å)  Fz (eV/Å)
C1    6.273   -0.701  1.248   0.014      -0.008     0.001
O2    5.231   0.254   1.256   0.008      0.018      0.001
C3    3.995   -0.183  0.902   -0.042     0.009      -0.008
C4    3.689   -1.493  0.553   -0.008     -0.005     -0.003
C5    2.378   -1.819  0.207   0.017      0.037      0.010
C6    1.357   -0.871  0.198   0.021      0.000      0.007
C7    0.009   -1.281  -0.184  -0.042     -0.004     -0.004
C8    -1.077  -0.494  -0.301  0.044      0.012      0.000
C9    -2.368  -1.015  -0.699  -0.127     -0.120     -0.042
C10   -3.504  -0.313  -0.852  -1.986     -1.193     -0.686
C11   -3.706  1.158   -0.644  -0.143     -0.078     -0.028
C12   -4.765  1.391   0.433   0.011      0.005      0.010
C13   -4.123  1.821   -1.955  -0.030     0.030      -0.013
C14   1.693   0.445   0.559   -0.010     -0.005     -0.008
C15   2.984   0.785   0.904   0.024      -0.028     0.005
H16   6.414   -1.123  0.252   -0.001     0.002      0.006
H17   6.075   -1.506  1.958   0.002      0.000      0.000
H18   7.170   -0.168  1.546   -0.008     -0.005     -0.002
H19   4.446   -2.262  0.544   0.002      -0.002     0.000
H20   2.149   -2.841  -0.064  -0.005     -0.019     -0.006
H21   -0.109  -2.340  -0.398  0.002      0.009      -0.003
H22   -0.994  0.567   -0.102  0.001      0.010      0.004
H23   -2.403  -2.083  -0.891  0.010      0.021      0.001
H24   -4.482  -0.908  -1.193  2.194      1.337      0.764
H25   -2.772  1.612   -0.310  0.022      -0.025     0.000
H26   -4.459  0.961   1.386   -0.001     -0.001     -0.006
H27   -4.946  2.456   0.576   0.008      0.012      0.001
H28   -5.709  0.927   0.143   -0.003     -0.004     -0.011
H29   -4.300  2.887   -1.809  0.012      -0.004     -0.001
H30   -3.358  1.698   -2.720  0.009      -0.005     -0.006
H31   -5.047  1.377   -2.329  0.012      -0.007     0.014
H32   0.932   1.212   0.572   -0.002     0.002      0.000
H33   3.242   1.796   1.183   -0.003     0.011      -0.001